# Proton affinities of C=C(C)C=CCN(C)C, calculated (gas phase, 298.15 K, from a machine-learned potential, ±2 kJ/mol)

ion formed,atom,proton affinity (kJ/mol)
C=C(C)C=CC[NH+](C)C,N,966.6